# Computed electron affinities of radicals (gas phase, 298.15 K, machine-learned potential, ±0.5 kcal/mol)

radical: anion; electron affinity (kcal/mol)
[CH2]S(=O)(=O)C1CN(Cl)CCO1: [CH2-]S(=O)(=O)C1CN(Cl)CCO1; 59.0
CS(=O)(=O)[C]1CN(Cl)CCO1: CS(=O)(=O)[C-]1CN(Cl)CCO1; 46.4